## Electron affinities of radicals, calculated (isolated molecules, 298.15 K, machine-learned potential, ±2 kJ/mol)

radical: anion | electron affinity (kJ/mol)
- [CH2]S(=O)(=O)c1ccc2cccc(C(=O)O)c2c1: [CH2-]S(=O)(=O)c1ccc2cccc(C(=O)O)c2c1 | 243
- CS(=O)(=O)c1ccc2cccc(C([O])=O)c2c1: CS(=O)(=O)c1ccc2cccc(C(=O)[O-])c2c1 | 392
- COC[N]c1cccc(O)c1: COC[N-]c1cccc(O)c1 | 191
- COCNc1cccc([O])c1: COCNc1cccc([O-])c1 | 216
- [O]C1CCN(C(F)(F)F)CC1: [O-]C1CCN(C(F)(F)F)CC1 | 231
- COc1ccc(C([O])=O)c(C(F)(F)F)c1: COc1ccc(C(=O)[O-])c(C(F)(F)F)c1 | 362